# Bond lengths and angles (computed, gas phase, atoms numbered as in the SMILES, hydrogens last)

## C#C/C=C/c1cc(C(=O)OC)c2cc(CC)c(OC)cc2c1

| bond | length (Å) |
| --- | --- |
| C1#C2 | 1.208 |
| C2-C3 | 1.422 |
| C3=C4 | 1.345 |
| C4-C5 | 1.460 |
| C5:C6 | 1.415 |
| C6:C7 | 1.376 |
| C7-C8 | 1.491 |
| C8=O9 | 1.208 |
| C8-O10 | 1.345 |
| O10-C11 | 1.431 |
| C7:C12 | 1.431 |
| C12:C13 | 1.419 |
| C13:C14 | 1.372 |
| C14-C15 | 1.502 |
| C15-C16 | 1.529 |
| C14:C17 | 1.424 |
| C17-O18 | 1.358 |
| O18-C19 | 1.415 |
| C17:C20 | 1.371 |
| C20:C21 | 1.418 |
| C21:C22 | 1.412 |
| C22:C5 | 1.378 |
| C21:C12 | 1.418 |
| C1-H23 | 1.061 |
| C3-H24 | 1.082 |
| C4-H25 | 1.084 |
| C6-H26 | 1.079 |
| C11-H27 | 1.084 |
| C11-H28 | 1.087 |
| C11-H29 | 1.087 |
| C13-H30 | 1.078 |
| C15-H31 | 1.090 |
| C15-H32 | 1.090 |
| C16-H33 | 1.088 |
| C16-H34 | 1.089 |
| C16-H35 | 1.089 |
| C19-H36 | 1.091 |
| C19-H37 | 1.085 |
| C19-H38 | 1.091 |
| C20-H39 | 1.080 |
| C22-H40 | 1.084 |

| angle | value (degrees) |
| --- | --- |
| C1-C2-C3 | 178.7 |
| C2-C3-C4 | 122.7 |
| C3-C4-C5 | 126.1 |
| C4-C5-C6 | 122.5 |
| C4-C5-C22 | 119.3 |
| C6-C5-C22 | 118.2 |
| C5-C6-C7 | 121.7 |
| C6-C7-C8 | 118.1 |
| C6-C7-C12 | 120.6 |
| C8-C7-C12 | 121.3 |
| C7-C8-O9 | 125.9 |
| C7-C8-O10 | 111.9 |
| O9-C8-O10 | 122.2 |
| C8-O10-C11 | 114.2 |

## C#C/C=C\c1cc(C(=O)OC)c2cc(CC)c(OC)cc2c1

| bond | length (Å) |
| --- | --- |
| C1#C2 | 1.209 |
| C2-C3 | 1.422 |
| C3=C4 | 1.348 |
| C4-C5 | 1.460 |
| C5:C6 | 1.415 |
| C6:C7 | 1.378 |
| C7-C8 | 1.491 |
| C8=O9 | 1.208 |
| C8-O10 | 1.346 |
| O10-C11 | 1.430 |
| C7:C12 | 1.431 |
| C12:C13 | 1.420 |
| C13:C14 | 1.371 |
| C14-C15 | 1.502 |
| C15-C16 | 1.529 |
| C14:C17 | 1.424 |
| C17-O18 | 1.359 |
| O18-C19 | 1.414 |
| C17:C20 | 1.370 |
| C20:C21 | 1.419 |
| C21:C22 | 1.410 |
| C22:C5 | 1.380 |
| C21:C12 | 1.419 |
| C1-H23 | 1.062 |
| C3-H24 | 1.082 |
| C4-H25 | 1.084 |
| C6-H26 | 1.076 |
| C11-H27 | 1.087 |
| C11-H28 | 1.087 |
| C11-H29 | 1.084 |
| C13-H30 | 1.078 |
| C15-H31 | 1.090 |
| C15-H32 | 1.090 |
| C16-H33 | 1.089 |
| C16-H34 | 1.089 |
| C16-H35 | 1.089 |
| C19-H36 | 1.091 |
| C19-H37 | 1.085 |
| C19-H38 | 1.091 |
| C20-H39 | 1.080 |
| C22-H40 | 1.084 |

| angle | value (degrees) |
| --- | --- |
| C1-C2-C3 | 176.1 |
| C2-C3-C4 | 127.8 |
| C3-C4-C5 | 130.5 |
| C4-C5-C6 | 123.9 |
| C4-C5-C22 | 118.0 |
| C6-C5-C22 | 118.1 |
| C5-C6-C7 | 121.6 |
| C6-C7-C8 | 117.8 |
| C6-C7-C12 | 120.7 |
| C8-C7-C12 | 121.4 |
| C7-C8-O9 | 126.1 |
| C7-C8-O10 | 112.0 |
| O9-C8-O10 | 122.0 |
| C8-O10-C11 | 114.1 |

## Cl[C@@H]1C=C(Br)C1

| bond | length (Å) |
| --- | --- |
| Cl1-C2 | 1.783 |
| C2-C3 | 1.505 |
| C3=C4 | 1.337 |
| C4-Br5 | 1.862 |
| C4-C6 | 1.507 |
| C6-C2 | 1.558 |
| C2-H7 | 1.086 |
| C3-H8 | 1.077 |
| C6-H9 | 1.087 |
| C6-H10 | 1.088 |

| angle | value (degrees) |
| --- | --- |
| Cl1-C2-C3 | 115.7 |
| Cl1-C2-C6 | 115.1 |
| C3-C2-C6 | 87.9 |
| C2-C3-C4 | 91.8 |
| C3-C4-Br5 | 133.2 |
| C3-C4-C6 | 96.6 |
| Br5-C4-C6 | 130.2 |
| C4-C6-C2 | 83.7 |